Calculated torsional profiles (gas phase, the rest relaxed at each angle, atoms numbered as in the SMILES, hydrogens last, machine-learned potential, ±0.1 kcal/mol):

**C=C[C@@H]1CC=CCC1**

C1-C2-C3-C4 angle (degrees): relative energy (kcal/mol)
- -165: 1.8
- -150: 1.0
- -135: 0.3
- -120: 0.0
- -105: 0.2
- -90: 0.7
- -75: 1.6
- -60: 2.2
- -45: 2.1
- -30: 1.5
- -15: 0.7
- 0: 0.4
- 15: 0.7
- 30: 1.3
- 45: 1.9
- 60: 2.2
- 75: 2.1
- 90: 1.5
- 105: 0.8
- 120: 0.4
- 135: 0.7
- 150: 1.4
- 165: 2.0
- 180: 2.2

**O=C1CC[C@@H]1C1CCC1**

C4-C5-C6-C7 angle (degrees): relative energy (kcal/mol)
- -165: 0.0
- -150: 0.6
- -135: 2.1
- -120: 3.7
- -105: 4.1
- -90: 3.2
- -75: 1.8
- -60: 0.6
- -45: 0.4
- -30: 1.1
- -15: 1.8
- 0: 2.4
- 15: 2.7
- 30: 2.4
- 45: 1.6
- 60: 0.7
- 75: 0.4
- 90: 0.7
- 105: 1.7
- 120: 2.9
- 135: 3.4
- 150: 2.7
- 165: 1.6
- 180: 0.5

**C=CCC(=O)Br**

C2-C3-C4-O5 angle (degrees): relative energy (kcal/mol)
- -165: 1.7
- -150: 1.2
- -135: 0.6
- -120: 0.3
- -105: 0.3
- -90: 0.5
- -75: 0.8
- -60: 1.1
- -45: 1.0
- -30: 0.5
- -15: 0.1
- 0: 0.0
- 15: 0.1
- 30: 0.5
- 45: 1.0
- 60: 1.1
- 75: 0.8
- 90: 0.5
- 105: 0.3
- 120: 0.3
- 135: 0.6
- 150: 1.2
- 165: 1.7
- 180: 2.0

**N#CCc1c[nH]c2ccccc12**

C2-C3-C4-C5 angle (degrees): relative energy (kcal/mol)
- -165: 2.6
- -150: 1.7
- -135: 1.1
- -120: 1.0
- -105: 1.1
- -90: 1.5
- -75: 1.9
- -60: 1.9
- -45: 1.5
- -30: 0.8
- -15: 0.2
- 0: 0.0
- 15: 0.2
- 30: 0.8
- 45: 1.5
- 60: 1.9
- 75: 1.9
- 90: 1.5
- 105: 1.1
- 120: 1.0
- 135: 1.1
- 150: 1.7
- 165: 2.6
- 180: 3.1